# Reaction enthalpies from bond strengths, calculated (isolated molecules, 298.15 K, bond dissociation enthalpies in kJ/mol, from a machine-learned potential, ±2 kJ/mol)

C[Si](C)(C)c1ccnc(-c2ccc(C#N)cc2)n1 + hydrogen chloride, Cl -> C[Si](C)(C)c1ccnc(Cl)n1 + benzonitrile, N#Cc1ccccc1: ΔH 60.7 kJ/mol
  broken: C-C in C[Si](C)(C)c1ccnc(-c2ccc(C#N)cc2)n1 493.6, Cl-H in hydrogen chloride, Cl 431.1
  formed: C-Cl in C[Si](C)(C)c1ccnc(Cl)n1 390.6, C-H in benzonitrile, N#Cc1ccccc1 473.4

NC(O)C(=O)OCO + hydrogen sulfide, S -> NC(O)C(=O)OCS + water, O: ΔH -6.9 kJ/mol
  broken: C-O in NC(O)C(=O)OCO 421.3, S-H in hydrogen sulfide, S 380.5
  formed: C-S in NC(O)C(=O)OCS 312.3, O-H in water, O 496.4